# Heats of reaction (computed, gas phase, 298.15 K, machine-learned potential, ±0.5 kcal/mol)

reaction,ΔH (kcal/mol),Gibbs energy of reaction (kcal/mol),log10 K
CN(CS)C(=O)CO + methane (C) ⇌ ethanol (CCO) + CN(C=O)CS,8.3,5.9,-4.3
CN(CS)C(=O)CO ⇌ CN(CS)C(=O)C=O + hydrogen ([H][H]),24.7,15.7,-11.5